# Conformers, computed (gas phase, atoms numbered as in the SMILES, hydrogens last, from a machine-learned potential, ±0.1 kcal/mol)

## C#C[C@@H]1CCSC[C@](NO)(/C(=N/O)NO)[C@@H]1S

| conformer | shape | ΔE (kcal/mol) |
| --- | --- | --- |
| 1 | C7-C8-N9-O10 -175°; C8-N9-O10-H27 65°; C7-C8-C11-N12 102°; C11-N12-O13-H28 -179°; C8-C11-N14-O15 130°; hydrogen bond O10-H···N12 2.07 Å; hydrogen bond O15-H···O13 2.04 Å | 0.00 |
| 2 | C7-C8-N9-O10 165°; C8-N9-O10-H27 133°; C7-C8-C11-N12 -6°; C11-N12-O13-H28 178°; C8-C11-N14-O15 -132°; hydrogen bond N14-H···O10 2.13 Å; hydrogen bond O15-H···O13 1.98 Å | 1.05 |
| 3 | C7-C8-N9-O10 -59°; C8-N9-O10-H27 102°; C7-C8-C11-N12 154°; C11-N12-O13-H28 175°; C8-C11-N14-O15 -128°; hydrogen bond O15-H···O13 1.98 Å | 1.83 |
| 4 | C7-C8-N9-O10 -75°; C8-N9-O10-H27 126°; C7-C8-C11-N12 -29°; C11-N12-O13-H28 180°; C8-C11-N14-O15 -136°; hydrogen bond O15-H···O13 1.97 Å | 1.93 |

## CC(=O)c1cc(N)n[nH]1

| conformer | shape | ΔE (kcal/mol) |
| --- | --- | --- |
| 1 | C1-C2-C4-C5 0°; C5-C6-N7-H14 -168° | 0.00 |
| 2 | C1-C2-C4-C5 179°; C5-C6-N7-H14 165° | 3.02 |